Tautomers, calculated (isolated molecules, 298.15 K, machine-learned potential, ±0.4 kcal/mol)

tautomer A: tautomer B; ΔH (A to B) (kcal/mol); ΔG (A to B) (kcal/mol)
O=C1NC(S)C1CCO: OCCC1C(O)=NC1S; 16.5; 16.5
O=C1NC(S)C1CCO: OCCC1=C(O)NC1S; 27.0; 27.1
CC#CC(O)=CC(C)=O: CC#CC(=O)C=C(C)O; -0.1; 0.3
CC#CC(O)=CC(C)=O: CC#CC(=O)CC(C)=O; 4.6; 3.8
CC#CC(O)=CC(C)=O: C=C(O)C=C(O)C#CC; 17.8; 18.1
CC#CC(O)=CC(C)=O: C=C(O)CC(=O)C#CC; 14.4; 14.6
Sc1cnc(Cl)nc1: S=C1C=NC(Cl)=NC1; 26.5; 27.1
C=NC(=O)CC(C)=O: C=NC(O)=CC(=C)O; 16.9; 18.5
C=NC(=O)CC(C)=O: C=NC(=O)C=C(C)O; -2.9; -1.6
C=NC(=O)CC(C)=O: C=NC(=O)CC(=C)O; 10.6; 11.7
C=NC(=O)CC(C)=O: C=NC(O)=CC(C)=O; -0.7; 0.4
C#CNC(=S)NS(C)=O: C#CNC(S)=NS(C)=O; 3.6; 3.9
C#CNC(=S)NS(C)=O: C#CN=C(S)NS(C)=O; 4.6; 4.7
C#CCC=CNC(C)=O: C#CCC=CN=C(C)O; 11.7; 11.9
C#CCC=CNC(C)=O: C#CCCC=NC(=C)O; 22.0; 22.7
C#CCC=CNC(C)=O: C#CCCC=NC(C)=O; 5.9; 5.7
C#CCC=CNC(C)=O: C#CCC=CNC(=C)O; 24.7; 24.7
CC(=O)C(O)C(O)C=O: CC(O)C(O)=C(O)C=O; 4.4; 5.0
CC(=O)C(O)C(O)C=O: C=C(O)C(O)C(O)C=O; 11.7; 12.6
CC(=O)C(O)C(O)C=O: CC(O)C(=O)C(=O)CO; 4.1; 3.8
CC(=O)C(O)C(O)C=O: CC(=O)C(=O)C(O)CO; 1.4; 1.0
CCSCC(C)=O: C=C(O)CSCC; 10.7; 11.2
CCSCC(C)=O: CCSC=C(C)O; 5.2; 5.8
CC1CCCC1C=O: CC1CCCC1=CO; 6.8; 6.9
O=C1C=CCCC1: OC1=CCC=CC1; 10.9; 10.8
O=C1C=CCCC1: OC1=CCCC=C1; 12.3; 12.3
O=C1C=CCCC1: OC1=CC=CCC1; 10.5; 10.6
O=C1C=CCCC1: O=C1CC=CCC1; 2.9; 2.6
C#CCC1CNC1=O: C#CCC1=C(O)NC1; 29.8; 30.3
C#CCC1CNC1=O: C#CCC1CN=C1O; 16.1; 16.5
CC(=O)NCS: C=C(O)NCS; 24.2; 25.1
CC(=O)NCS: CC(O)=NCS; 13.3; 14.0